## Computed isomers (gas phase, 298.15 K, ±0.2 kcal/mol)

### C10H20SSi

| isomer | relative enthalpy (kcal/mol) |
| --- | --- |
| C=C[C@@H](S)C[C@H](C=C)[Si](C)(C)C | 1.0 |
| C=C[C@@H](S)C[C@@H](C=C)[Si](C)(C)C | 0.0 |

### C9H13NO4

| isomer | relative enthalpy (kcal/mol) |
| --- | --- |
| COC(=O)[C@@H]1CC[C@H](NC(C)=O)C1=O | 0.1 |
| COC(=O)[C@@H]1CC[C@@H](NC(C)=O)C1=O | 0.0 |

### C7H3F5N6O

| isomer | relative enthalpy (kcal/mol) |
| --- | --- |
| O/N=C\c1ncc2c(nnn2C(F)(F)C(F)(F)F)n1 | 0.6 |
| O/N=C/c1ncc2c(nnn2C(F)(F)C(F)(F)F)n1 | 0.0 |